Computed electron affinities of radicals (isolated molecules, 298.15 K, from a machine-learned potential, ±0.5 kcal/mol):

radical: anion | electron affinity (kcal/mol)
CP(C)C(=O)C=CC[O]: CP(C)C(=O)C=CC[O-] | 57.8
CP(C)C([O])C=CC=O: CP(C)C([O-])C=CC=O | 60.5
[CH2]S(=O)(=O)C(=O)C=CC(O)[SiH3]: [CH2-]S(=O)(=O)C(=O)C=CC(O)[SiH3] | 62.2
COc1ccc(C([O])C=CC(=O)P(C)C)cc1: COc1ccc(C([O-])C=CC(=O)P(C)C)cc1 | 64.4